# Bond lengths and angles (computed, isolated molecules, atoms numbered as in the SMILES, hydrogens last)

## CSc1cccc2cc(C(=O)O)[nH]c12

bond     length (Å)
C1-S2    1.811
S2-C3    1.765
C3:C4    1.384
C4:C5    1.409
C5:C6    1.380
C6:C7    1.404
C7:C8    1.427
C8:C9    1.373
C9-C10   1.459
C10=O11  1.208
C10-O12  1.344
C9:N13   1.375
N13:C14  1.361
C14:C3   1.402
C14:C7   1.415

angle       value (degrees)
C1-S2-C3    99.2
S2-C3-C4    122.8
S2-C3-C14   120.3
C4-C3-C14   116.9
C3-C4-C5    121.5
C4-C5-C6    121.4
C5-C6-C7    118.7
C6-C7-C8    134.3
C6-C7-C14   119.0
C8-C7-C14   106.7
C7-C8-C9    106.5
C8-C9-C10   131.6
C8-C9-N13   109.9
C10-C9-N13  118.5

## C=C[C@@H](N/C=C/c1ccc(C#N)cc1)[S@@](C)=O

bond     length (Å)
C1=C2    1.331
C2-C3    1.499
C3-N4    1.433
N4-C5    1.373
C5=C6    1.347
C6-C7    1.458
C7:C8    1.401
C8:C9    1.385
C9:C10   1.395
C10-C11  1.432
C11#N12  1.159
C10:C13  1.398
C13:C14  1.383
C3-S15   1.847
S15-C16  1.794
S15=O17  1.488
C14:C7   1.403

angle       value (degrees)
C1-C2-C3    123.3
C2-C3-N4    114.7
C2-C3-S15   108.0
N4-C3-S15   105.1
C3-N4-C5    122.2
N4-C5-C6    126.4
C5-C6-C7    124.4
C6-C7-C8    118.8
C6-C7-C14   123.4
C8-C7-C14   117.8
C7-C8-C9    121.6
C8-C9-C10   119.8
C9-C10-C11  120.2
C9-C10-C13  119.6

## C=C[C@@H](N/C=C\c1ccc(C#N)cc1)[S@@](C)=O

bond     length (Å)
C1=C2    1.333
C2-C3    1.489
C3-N4    1.444
N4-C5    1.385
C5=C6    1.347
C6-C7    1.461
C7:C8    1.403
C8:C9    1.383
C9:C10   1.398
C10-C11  1.433
C11#N12  1.159
C10:C13  1.395
C13:C14  1.387
C3-S15   1.847
S15-C16  1.793
S15=O17  1.486
C14:C7   1.402

angle       value (degrees)
C1-C2-C3    123.4
C2-C3-N4    112.8
C2-C3-S15   109.5
N4-C3-S15   102.6
C3-N4-C5    118.1
N4-C5-C6    127.3
C5-C6-C7    127.7
C6-C7-C8    118.7
C6-C7-C14   123.4
C8-C7-C14   118.0
C7-C8-C9    121.4
C8-C9-C10   119.7
C9-C10-C11  120.0
C9-C10-C13  119.8